Calculated enthalpies of isomers (gas phase, 298.15 K, from a machine-learned potential, ±0.3 kcal/mol):

**C12H17F3N4O2S2**

{"isomer": "N/C=C/N1CCC[C@](CF)(S(=O)(=O)Nc2cncs2)[C@H]1C(F)F", "enthalpy_above_the_lowest_of_these_kcal_per_mol": 6.1}
{"isomer": "N/C=C/N1CCC[C@](CF)(S(=O)(=O)Nc2cncs2)[C@@H]1C(F)F", "enthalpy_above_the_lowest_of_these_kcal_per_mol": 3.4}
{"isomer": "N/C=C\\N1CCC[C@](CF)(S(=O)(=O)Nc2cncs2)[C@@H]1C(F)F", "enthalpy_above_the_lowest_of_these_kcal_per_mol": 0.1}
{"isomer": "N/C=C\\N1CCC[C@](CF)(S(=O)(=O)Nc2cncs2)[C@H]1C(F)F", "enthalpy_above_the_lowest_of_these_kcal_per_mol": 0.0}

**C21H37N**

{"isomer": "C1CC[C@H](CN[C@]23CCCC[C@@H]2CCC3)[C@@H]2CCCC[C@H]2C1", "enthalpy_above_the_lowest_of_these_kcal_per_mol": 5.6}
{"isomer": "C1CC[C@H](CN[C@]23CCCC[C@H]2CCC3)[C@H]2CCCC[C@H]2C1", "enthalpy_above_the_lowest_of_these_kcal_per_mol": 4.1}
{"isomer": "C1CC[C@H](CN[C@]23CCCC[C@@H]2CCC3)[C@@H]2CCCC[C@@H]2C1", "enthalpy_above_the_lowest_of_these_kcal_per_mol": 2.7}
{"isomer": "C1CC[C@H](CN[C@@]23CCCC[C@H]2CCC3)[C@H]2CCCC[C@@H]2C1", "enthalpy_above_the_lowest_of_these_kcal_per_mol": 0.0}

**C18H20NO4P**

{"isomer": "CP(C)[C@H]1CO[C@]2(/C=C\\c3c(N)c(C(=O)O)cc4cocc34)C[C@H]12", "enthalpy_above_the_lowest_of_these_kcal_per_mol": 1.8}
{"isomer": "CP(C)[C@H]1CO[C@]2(/C=C/c3c(N)c(C(=O)O)cc4cocc34)C[C@H]12", "enthalpy_above_the_lowest_of_these_kcal_per_mol": 0.0}